**Enthalpies of homolysis, computed (gas phase, 298.15 K, machine-learned potential, ±2 kJ/mol)**

COc1cc(C)cc(CCO)n1:

bond  radicals formed                                  enthalpy of homolysis (kJ/mol)
C-H   COc1[c]c(C)cc(CCO)n1 + hydrogen atom ([H])       483
C-H   COc1cc(C)[c]c(CCO)n1 + hydrogen atom ([H])       479
O-H   COc1cc(C)cc(CC[O])n1 + hydrogen atom ([H])       449
C-O   methoxy radical (C[O]) + Cc1c[c]nc(CCO)c1        439
C-C   COc1c[c]cc(CCO)n1 + methyl radical ([CH3])       435
C-C   COc1cc(C)c[c]n1 + [CH2]CO                        432
C-H   [CH2]Oc1cc(C)cc(CCO)n1 + hydrogen atom ([H])     414
C-O   [CH2]Cc1cc(C)cc(OC)n1 + hydroxyl radical ([OH])  407
C-H   COc1cc(C)cc(C[CH]O)n1 + hydrogen atom ([H])      393
C-H   [CH2]c1cc(CCO)nc(OC)c1 + hydrogen atom ([H])     383
C-H   COc1cc(C)cc([CH]CO)n1 + hydrogen atom ([H])      373
C-C   [CH2]c1cc(C)cc(OC)n1 + [CH2]O                    326
C-O   methyl radical ([CH3]) + Cc1cc([O])nc(CCO)c1     302

COc1cc(C=C(C#N)C2CCNC2)no1:

bond  radicals formed                                       enthalpy of homolysis (kJ/mol)
C-C   COc1cc(C=[C]C2CCNC2)no1 + [C]#N                       552
C-C   COc1c[c]no1 + [CH]=C(C#N)C1CCNC1                      521
C-H   COc1[c]c(C=C(C#N)C2CCNC2)no1 + hydrogen atom ([H])    509
C-H   COc1cc([C]=C(C#N)C2CCNC2)no1 + hydrogen atom ([H])    468
C-O   methoxy radical (C[O]) + N#CC(=Cc1c[c]on1)C1CCNC1     462
C-H   [CH2]Oc1cc(C=C(C#N)C2CCNC2)no1 + hydrogen atom ([H])  418
C-H   COc1cc(C=C(C#N)C2[CH]CNC2)no1 + hydrogen atom ([H])   410
C-C   COc1cc(C=[C]C#N)no1 + [CH]1CCNC1                      407
N-H   COc1cc(C=C(C#N)C2CC[N]C2)no1 + hydrogen atom ([H])    385
C-H   COc1cc(C=C(C#N)C2C[CH]NC2)no1 + hydrogen atom ([H])   383
C-H   COc1cc(C=C(C#N)C2[CH]NCC2)no1 + hydrogen atom ([H])   375
C-H   COc1cc(C=C(C#N)[C]2CCNC2)no1 + hydrogen atom ([H])    335
C-O   methyl radical ([CH3]) + N#CC(=Cc1cc([O])on1)C1CCNC1  239

COc1cc(C=NO)cnn1:

bond  radicals formed                              enthalpy of homolysis (kJ/mol)
C-H   COc1[c]c(C=NO)cnn1 + hydrogen atom ([H])     474
C-C   COc1c[c]cnn1 + [CH]=NO                       462
C-H   COc1cc(C=NO)[c]nn1 + hydrogen atom ([H])     458
C-H   COc1cc([C]=NO)cnn1 + hydrogen atom ([H])     443
C-O   methoxy radical (C[O]) + ON=Cc1c[c]nnc1      442
C-H   [CH2]Oc1cc(C=NO)cnn1 + hydrogen atom ([H])   415
O-H   COc1cc(C=N[O])cnn1 + hydrogen atom ([H])     347
C-O   methyl radical ([CH3]) + [O]c1cc(C=NO)cnn1   323
N-O   COc1cc(C=[N])cnn1 + hydroxyl radical ([OH])  267

COc1cc(CCO)nc(Cl)n1:

bond  radicals formed                                   enthalpy of homolysis (kJ/mol)
C-H   COc1[c]c(CCO)nc(Cl)n1 + hydrogen atom ([H])       489
C-O   methoxy radical (C[O]) + OCCc1c[c]nc(Cl)n1        451
O-H   COc1cc(CC[O])nc(Cl)n1 + hydrogen atom ([H])       448
C-C   COc1c[c]nc(Cl)n1 + [CH2]CO                        437
C-H   [CH2]Oc1cc(CCO)nc(Cl)n1 + hydrogen atom ([H])     416
C-O   [CH2]Cc1cc(OC)nc(Cl)n1 + hydroxyl radical ([OH])  405
C-H   COc1cc(C[CH]O)nc(Cl)n1 + hydrogen atom ([H])      393
C-Cl  COc1cc(CCO)n[c]n1 + chlorine atom ([Cl])          392
C-H   COc1cc([CH]CO)nc(Cl)n1 + hydrogen atom ([H])      380
C-O   methyl radical ([CH3]) + [O]c1cc(CCO)nc(Cl)n1     343
C-C   [CH2]c1cc(OC)nc(Cl)n1 + [CH2]O                    333

COc1cc(CN)cc(Br)c1C=NO:

bond  radicals formed                                      enthalpy of homolysis (kJ/mol)
C-H   COc1cc(CN)[c]c(Br)c1C=NO + hydrogen atom ([H])       479
C-H   COc1[c]c(CN)cc(Br)c1C=NO + hydrogen atom ([H])       475
C-C   COc1[c]c(Br)cc(CN)c1 + [CH]=NO                       455
N-H   COc1cc(C[NH])cc(Br)c1C=NO + hydrogen atom ([H])      418
C-H   COc1cc(CN)cc(Br)c1[C]=NO + hydrogen atom ([H])       417
C-O   methoxy radical (C[O]) + NCc1c[c]c(C=NO)c(Br)c1      415
C-H   [CH2]Oc1cc(CN)cc(Br)c1C=NO + hydrogen atom ([H])     412
C-C   COc1c[c]cc(Br)c1C=NO + [CH2]N                        403
O-H   COc1cc(CN)cc(Br)c1C=N[O] + hydrogen atom ([H])       346
C-H   COc1cc([CH]N)cc(Br)c1C=NO + hydrogen atom ([H])      333
C-Br  COc1cc(CN)c[c]c1C=NO + bromine atom ([Br])           330
C-N   [CH2]c1cc(Br)c(C=NO)c(OC)c1 + amino radical ([NH2])  310
C-O   methyl radical ([CH3]) + NCc1cc([O])c(C=NO)c(Br)c1   263
N-O   COc1cc(CN)cc(Br)c1C=[N] + hydroxyl radical ([OH])    254

COc1cc(CNc2nnc[nH]2)cc(N)c1C(C)C:

bond  radicals formed                                             enthalpy of homolysis (kJ/mol)
C-H   COc1cc(CNc2nn[c][nH]2)cc(N)c1C(C)C + hydrogen atom ([H])    493
C-H   COc1cc(CNc2nnc[nH]2)[c]c(N)c1C(C)C + hydrogen atom ([H])    477
C-H   COc1[c]c(CNc2nnc[nH]2)cc(N)c1C(C)C + hydrogen atom ([H])    475
C-N   COc1cc(C[NH])cc(N)c1C(C)C + [c]1nnc[nH]1                    466
C-N   COc1cc(CNc2nnc[nH]2)c[c]c1C(C)C + amino radical ([NH2])     429
C-H   [CH2]C(C)c1c(N)cc(CNc2nnc[nH]2)cc1OC + hydrogen atom ([H])  420
C-O   methoxy radical (C[O]) + CC(C)c1[c]cc(CNc2nnc[nH]2)cc1N     419
C-C   COc1[c]c(N)cc(CNc2nnc[nH]2)c1 + isopropyl radical (C[CH]C)  415
C-C   COc1c[c]cc(N)c1C(C)C + [CH2]Nc1nnc[nH]1                     412
C-H   [CH2]Oc1cc(CNc2nnc[nH]2)cc(N)c1C(C)C + hydrogen atom ([H])  409
N-H   COc1cc(CNc2nnc[nH]2)cc([NH])c1C(C)C + hydrogen atom ([H])   380
C-H   COc1cc(CNc2nnc[nH]2)cc(N)c1[C](C)C + hydrogen atom ([H])    376
N-H   COc1cc(C[N]c2nnc[nH]2)cc(N)c1C(C)C + hydrogen atom ([H])    367
N-H   COc1cc(CNC2=NN=C[N]2)cc(N)c1C(C)C + hydrogen atom ([H])     357
C-H   COc1cc([CH]Nc2nnc[nH]2)cc(N)c1C(C)C + hydrogen atom ([H])   355
C-C   C[CH]c1c(N)cc(CNc2nnc[nH]2)cc1OC + methyl radical ([CH3])   317
C-O   methyl radical ([CH3]) + CC(C)c1c(N)cc(CNc2nnc[nH]2)cc1[O]  263
C-N   [CH2]c1cc(N)c(C(C)C)c(OC)c1 + [NH]c1nnc[nH]1                255